## House cut from silver, Ag48, heated, 1.5 ps at each temperature, calculated

| temperature (K) | bonds left from before heating | pieces | outcome |
| --- | --- | --- | --- |
| 300 | 100% | 1 | holds its shape |
| 700 | 98% | 1 | holds its shape |
| 1100 | 93% | 1 | bends but holds |
| 1600 | 74% | 1 | rearranges |
| 2200 | 52% | 1 | loses its order |

---

## Ladder cut from calcium oxide, Ca28O28, heated, 1.5 ps at each temperature

temperature (K)  bonds left from before heating  pieces  outcome
300              100%                            1       holds its shape
700              99%                             1       bends but holds
1100             97%                             1       folds up
1600             92%                             1       bends but holds
2200             88%                             1       bends but holds

---

## Mushroom cut from potassium bromide, K12Br12, heated, 1.5 ps at each temperature

| temperature (K) | bonds left from before heating | pieces | outcome |
| --- | --- | --- | --- |
| 300 | 100% | 1 | holds its shape |
| 700 | 98% | 1 | holds its shape |
| 1100 | 93% | 1 | bends but holds |
| 1600 | 76% | 1 | rearranges |
| 2200 | 51% | 1 | loses its order |

---

## Ring cut from zinc sulfide, Zn25S25

Root-mean-square spreads of the atoms along three axes (Å): as cut 5.8 × 5.4 × 1.3, relaxed 4.0 × 2.7 × 1.8

Energy released: 44.7 eV, ±2%

As cut (Å):
S (-9.40, -1.33, -1.31); S (-9.37, 4.05, -1.37); Zn (-8.08, -5.41, -2.69); Zn (-8.08, -2.73, 0.01); Zn (-8.06, -0.03, -2.66); Zn (-8.07, 2.70, -0.01); Zn (-8.06, 5.37, -2.70); S (-6.70, -4.06, -1.40); S (-6.77, 1.32, -1.32); S (-6.71, 4.05, 1.34); S (-6.78, 6.73, -1.39); Zn (-5.41, -8.07, -2.70); Zn (-5.38, -5.34, -0.03); Zn (-5.36, 5.38, 0.02); S (-4.03, -6.71, -1.36); S (-4.06, 4.07, -1.37); S (-4.06, 6.71, 1.34); S (-4.01, 9.41, -1.37); Zn (-2.67, -8.05, -0.03); Zn (-2.67, 8.09, -0.01); S (-1.34, -9.42, -1.38); S (-1.33, -6.73, 1.29); S (-1.37, 6.71, -1.31); Zn (-0.01, -8.07, -2.68); Zn (0.03, 5.37, -0.02); Zn (-0.04, 8.09, -2.69); S (1.38, -6.70, -1.34); S (1.33, 6.78, 1.36); S (1.34, 9.42, -1.34); Zn (2.65, -8.10, -0.02); Zn (2.68, -5.38, -2.68); Zn (2.69, 5.37, -2.69); Zn (2.65, 8.08, 0.05); S (4.03, -6.74, 1.37); S (4.07, -4.04, -1.35); S (4.04, 6.74, -1.37); Zn (5.40, -5.40, 0.01); Zn (5.37, -2.72, -2.68); Zn (5.38, -0.02, -0.00); Zn (5.41, 2.66, -2.69); Zn (5.42, 5.40, -0.01); S (6.76, -6.72, -1.33); S (6.73, -4.02, 1.36); S (6.72, -1.39, -1.36); S (6.71, 1.36, 1.36); S (6.72, 4.04, -1.34); Zn (8.07, -2.67, -0.01); Zn (8.07, -0.04, -2.65); Zn (8.05, 2.69, -0.01); S (9.41, 1.31, -1.38)

Relaxed (Å):
S -5.44 -2.07 -1.99
S -7.03 3.73 -2.79
Zn -4.42 -3.50 -3.49
Zn -3.35 -1.19 -2.64
Zn -5.82 0.13 -1.99
Zn -4.92 3.15 -1.95
Zn -7.39 3.52 -0.61
S -2.82 -2.13 -4.65
S -4.01 1.31 -2.86
S -7.12 1.23 -0.47
S -6.27 4.30 1.18
Zn -2.94 -5.14 -2.71
Zn -0.93 -2.91 -3.69
Zn -5.38 2.05 0.94
S -0.69 -4.88 -2.50
S -3.98 0.30 1.11
S -2.35 0.47 2.40
S -4.40 4.09 0.10
Zn -0.20 -3.64 -0.68
Zn -2.70 0.94 -0.86
S -0.34 -3.36 1.56
S -1.62 -1.16 -1.10
S -1.56 2.82 -0.45
Zn -1.13 -1.20 1.31
Zn -0.56 2.04 1.50
Zn 0.29 2.77 -1.75
S 0.89 0.11 1.10
S 0.85 3.49 2.54
S 1.58 4.58 -1.55
Zn 1.65 -2.21 1.34
Zn 0.72 -0.37 -1.11
Zn 2.99 2.40 2.27
Zn 1.79 4.41 0.71
S 3.65 -2.19 2.42
S 0.91 0.94 -2.99
S 4.07 3.99 0.94
Zn 4.64 -1.85 0.45
Zn 1.39 -1.61 -3.62
Zn 3.23 0.93 -3.21
Zn 3.43 0.12 2.59
Zn 3.67 3.55 -1.26
S 1.81 -2.49 -1.29
S 5.65 -3.17 -1.15
S 3.50 -1.13 -4.30
S 4.20 0.11 -0.72
S 4.71 2.65 -3.04
Zn 4.04 -1.82 -2.21
Zn 7.04 -1.52 -1.55
Zn 5.98 1.16 -1.86
S 8.02 0.31 -1.96